Calculated positions (Å), a relaxed molecule. Atoms in the order of the SMILES, hydrogens last

C[S@](=O)/C=C/[C@@H](O)CC#N

Bonds of each atom but hydrogen, with their lengths:
C1: S2 1.798, H11 1.088, H12 1.089, H13 1.086
S2: C1 1.798, O3 1.481, C4 1.775
O3: S2 1.481
C4: S2 1.775, C5 1.328, H14 1.082
C5: C4 1.328, C6 1.493, H15 1.086
C6: C5 1.493, O7 1.409, C8 1.537, H16 1.097
O7: C6 1.409, H17 0.960
C8: C6 1.537, C9 1.461, H18 1.089, H19 1.089
C9: C8 1.461, N10 1.156
N10: C9 1.156

Angles: C1–S2–O3 107°, C1–S2–C4 96°, O3–S2–C4 107°, S2–C4–C5 118°, C4–C5–C6 124°, C5–C6–O7 109°, C5–C6–C8 109°, O7–C6–C8 111°, C6–C8–C9 110°, C8–C9–N10 175°

C1: at (-0.771, 2.490, -2.141)
S2: at (-0.551, 2.746, -0.375)
O3: at (0.885, 3.035, -0.156)
C4: at (-0.817, 1.052, 0.082)
C5: at (0.164, 0.401, 0.697)
C6: at (0.059, -1.013, 1.164)
O7: at (-1.205, -1.526, 0.811)
C8: at (1.187, -1.846, 0.534)
C9: at (1.090, -3.233, 0.982)
N10: at (0.928, -4.311, 1.367)
H11: at (-0.009, 1.791, -2.479)
H12: at (-1.772, 2.105, -2.330)
H13: at (-0.642, 3.457, -2.619)
H14: at (-1.795, 0.629, -0.104)
H15: at (1.104, 0.919, 0.863)
H16: at (0.188, -1.034, 2.253)
H17: at (-1.295, -2.404, 1.188)
H18: at (2.160, -1.442, 0.811)
H19: at (1.094, -1.814, -0.551)